Conformers, calculated (isolated molecules, atoms numbered as in the SMILES, hydrogens last, ±0.1 kcal/mol):

C[Si](C)(C)[C@@H]1SC[C@@](F)(/C=N\c2cc(Cl)ccc2F)CS1:

conformer: shape | energy above the lowest (kcal/mol)
1: C1-Si2-C5-S6 57°; C7-C8-C10-N11 69°; C10-N11-C12-C13 -93°; Si2 on C5 equatorial; F9 on C8 axial; C10 on C8 equatorial | 0.00
2: C1-Si2-C5-S6 -175°; C7-C8-C10-N11 77°; C10-N11-C12-C13 97°; Si2 on C5 equatorial; F9 on C8 axial; C10 on C8 equatorial | 0.34
3: C1-Si2-C5-S6 58°; C7-C8-C10-N11 -125°; C10-N11-C12-C13 117°; Si2 on C5 equatorial; F9 on C8 axial; C10 on C8 equatorial | 0.38
4: C1-Si2-C5-S6 55°; C7-C8-C10-N11 -115°; C10-N11-C12-C13 -119°; Si2 on C5 equatorial; F9 on C8 axial; C10 on C8 equatorial | 0.39

C[Si](C)(C)/C(=C(/C#N)c1ncn[nH]1)[C@H]1CCC[C@@H](Cl)CC1:

1: C1-Si2-C5-C6 -153°; C5-C6-C9-N10 -31°; Si2-C5-C14-C15 -77° | 0.00
2: C1-Si2-C5-C6 169°; C5-C6-C9-N10 12°; Si2-C5-C14-C15 100° | 0.06
3: C1-Si2-C5-C6 160°; C5-C6-C9-N10 23°; Si2-C5-C14-C15 -57° | 0.69
4: C1-Si2-C5-C6 -162°; C5-C6-C9-N10 -17°; Si2-C5-C14-C15 136° | 1.12

C=Cc1cccc(SC)n1:

1: C1-C2-C3-C4 180°; C6-C7-S8-C9 180° | 0.00
2: C1-C2-C3-C4 16°; C6-C7-S8-C9 -178° | 1.09

COS(=O)(=O)OCCCO:

1: C1-O2-S3-O4 63°; O2-S3-O6-C7 -71°; S3-O6-C7-C8 -119°; O6-C7-C8-C9 65°; C7-C8-C9-O10 59°; hydrogen bond O10-H···O4 2.04 Å | 0.00
2: C1-O2-S3-O4 -173°; O2-S3-O6-C7 180°; S3-O6-C7-C8 -124°; O6-C7-C8-C9 62°; C7-C8-C9-O10 58°; hydrogen bond O10-H···O4 2.07 Å | 0.29
3: C1-O2-S3-O4 71°; O2-S3-O6-C7 -176°; S3-O6-C7-C8 125°; O6-C7-C8-C9 -63°; C7-C8-C9-O10 -58°; hydrogen bond O10-H···O4 2.04 Å | 1.96
4: C1-O2-S3-O4 -73°; O2-S3-O6-C7 -74°; S3-O6-C7-C8 176°; O6-C7-C8-C9 -66°; C7-C8-C9-O10 -62° | 2.13
5: C1-O2-S3-O4 -71°; O2-S3-O6-C7 -76°; S3-O6-C7-C8 -95°; O6-C7-C8-C9 -60°; C7-C8-C9-O10 -61° | 2.29

C#CCNC(=O)c1cccc(-c2ccccc2)c1:

1: C2-C3-N4-C5 -179°; C3-N4-C5-O6 5°; N4-C5-C7-C8 -21°; C10-C11-C12-C13 -142° | 0.00
2: C2-C3-N4-C5 179°; C3-N4-C5-O6 -4°; N4-C5-C7-C8 -160°; C10-C11-C12-C13 -141° | 0.03
3: C2-C3-N4-C5 -177°; C3-N4-C5-O6 4°; N4-C5-C7-C8 -19°; C10-C11-C12-C13 143° | 0.12
4: C2-C3-N4-C5 -178°; C3-N4-C5-O6 -5°; N4-C5-C7-C8 25°; C10-C11-C12-C13 38° | 0.15
5: C2-C3-N4-C5 -97°; C3-N4-C5-O6 -8°; N4-C5-C7-C8 -157°; C10-C11-C12-C13 40° | 0.48

C=C(CO/C=C/c1ccc(C)cc1)S(C)(=O)=O:

1: C1-C2-C3-O4 118°; C2-C3-O4-C5 177°; C3-O4-C5-C6 2°; C5-C6-C7-C8 -156°; C1-C2-S14-C15 -106° | 0.00
2: C1-C2-C3-O4 129°; C2-C3-O4-C5 -76°; C3-O4-C5-C6 2°; C5-C6-C7-C8 27°; C1-C2-S14-C15 -113° | 0.57
3: C1-C2-C3-O4 -21°; C2-C3-O4-C5 -78°; C3-O4-C5-C6 2°; C5-C6-C7-C8 -159°; C1-C2-S14-C15 -120° | 0.62
4: C1-C2-C3-O4 -8°; C2-C3-O4-C5 -179°; C3-O4-C5-C6 -2°; C5-C6-C7-C8 157°; C1-C2-S14-C15 104° | 0.66